# Bond dissociation enthalpies (computed, isolated molecules, 298.15 K, ±0.02 eV)

## C#CCC=NCCC(=O)O

| bond | radicals formed | bond dissociation enthalpy (eV) |
| --- | --- | --- |
| C-C | [C]#C + [CH2]C=NCCC(=O)O | 4.912 |
| C-C | C#C[CH2] + [CH]=NCCC(=O)O | 3.447 |
| C-N | C#CCC=[N] + [CH2]CC(=O)O | 3.344 |
| C-C | C#CCC=N[CH2] + [CH2]C(=O)O | 3.295 |
| C-C | C#CCC=NC[CH2] + O=[C]O | 4.094 |
| C-O | C#CCC=NCC[C]=O + hydroxyl radical, [OH] | 4.761 |
| C-H | [C]#CCC=NCCC(=O)O + hydrogen atom, [H] | 5.805 |
| C-H | C#C[CH]C=NCCC(=O)O + hydrogen atom, [H] | 3.515 |
| C-H | C#CC[C]=NCCC(=O)O + hydrogen atom, [H] | 4.319 |
| C-H | C#CCC=N[CH]CC(=O)O + hydrogen atom, [H] | 3.828 |
| C-H | C#CCC=NC[CH]C(=O)O + hydrogen atom, [H] | 4.189 |
| O-H | C#CCC=NCCC([O])=O + hydrogen atom, [H] | 4.770 |

## OCCC#Cc1c(F)ccnc1Br

| bond | radicals formed | bond dissociation enthalpy (eV) |
| --- | --- | --- |
| C-O | hydroxyl radical, [OH] + [CH2]CC#Cc1c(F)ccnc1Br | 4.207 |
| C-C | [CH2]O + [CH2]C#Cc1c(F)ccnc1Br | 3.263 |
| C-C | [CH2]CO + [C]#Cc1c(F)ccnc1Br | 5.535 |
| C-C | [C]#CCCO + Fc1[c]c(Br)ncc1 | 6.194 |
| C-F | OCCC#Cc1[c]ccnc1Br + fluorine atom, [F] | 5.465 |
| C-Br | OCCC#Cc1[c]nccc1F + bromine atom, [Br] | 3.397 |
| O-H | [O]CCC#Cc1c(F)ccnc1Br + hydrogen atom, [H] | 4.638 |
| C-H | O[CH]CC#Cc1c(F)ccnc1Br + hydrogen atom, [H] | 4.157 |
| C-H | OC[CH]C#Cc1c(F)ccnc1Br + hydrogen atom, [H] | 3.812 |
| C-H | OCCC#Cc1c(F)[c]cnc1Br + hydrogen atom, [H] | 5.051 |
| C-H | OCCC#Cc1c(F)c[c]nc1Br + hydrogen atom, [H] | 4.731 |